Acidities (calculated, gas phase, 298.15 K, machine-learned potential, ±2 kJ/mol):

CC(CC(N)=O)P(=O)(O)O:

ion formed: atom, deprotonation enthalpy (kJ/mol)
CC(CC(N)=O)P(=O)([O-])O: O, 1350.2

CC(CC(N)=O)S(C)(=O)=O:

CC(CC([NH-])=O)S(C)(=O)=O: N, 1448.2
CC([CH-]C(N)=O)S(C)(=O)=O: C, 1476.0
[CH2-]S(=O)(=O)C(C)CC(N)=O: C, 1485.9
C[C-](CC(N)=O)S(C)(=O)=O: C, 1503.5

CC(CC(N)=O)[N+](=O)[O-]:

C[C-](CC(N)=O)[N+](=O)[O-]: C, 1425.8
CC(CC([NH-])=O)[N+](=O)[O-]: N, 1458.6
CC([CH-]C(N)=O)[N+](=O)[O-]: C, 1497.2

CC(CC1CC1)OP(=O)(O)O:

CC(CC1CC1)OP(=O)([O-])O: O, 1373.2

CC(CC1CC1)OS(C)(=O)=O:

[CH2-]S(=O)(=O)OC(C)CC1CC1: C, 1517.7

CC(CC1CC1)[N+](=O)[O-]:

C[C-](CC1CC1)[N+](=O)[O-]: C, 1489.9

CC(CC=O)OO:

CC([CH-]C=O)OO: C, 1451.0